Calculated bond lengths and angles (gas phase, atoms numbered as in the SMILES, hydrogens last):

CC(C)[C@H]1CCCC[C@H](C)[C@H]1C(F)F

{"bond": "C1-C2", "length_angstrom": 1.528}
{"bond": "C2-C3", "length_angstrom": 1.528}
{"bond": "C2-C4", "length_angstrom": 1.544}
{"bond": "C4-C5", "length_angstrom": 1.540}
{"bond": "C5-C6", "length_angstrom": 1.524}
{"bond": "C6-C7", "length_angstrom": 1.523}
{"bond": "C7-C8", "length_angstrom": 1.529}
{"bond": "C8-C9", "length_angstrom": 1.536}
{"bond": "C9-C10", "length_angstrom": 1.530}
{"bond": "C9-C11", "length_angstrom": 1.550}
{"bond": "C11-C12", "length_angstrom": 1.519}
{"bond": "C12-F13", "length_angstrom": 1.366}
{"bond": "C12-F14", "length_angstrom": 1.365}
{"bond": "C11-C4", "length_angstrom": 1.542}

{"angle": "C1-C2-C3", "value_degrees": 108.0}
{"angle": "C1-C2-C4", "value_degrees": 113.2}
{"angle": "C3-C2-C4", "value_degrees": 110.1}
{"angle": "C2-C4-C5", "value_degrees": 111.9}
{"angle": "C2-C4-C11", "value_degrees": 114.0}
{"angle": "C5-C4-C11", "value_degrees": 112.9}
{"angle": "C4-C5-C6", "value_degrees": 112.5}
{"angle": "C5-C6-C7", "value_degrees": 113.7}
{"angle": "C6-C7-C8", "value_degrees": 116.1}
{"angle": "C7-C8-C9", "value_degrees": 115.6}
{"angle": "C8-C9-C10", "value_degrees": 108.7}
{"angle": "C8-C9-C11", "value_degrees": 115.0}
{"angle": "C10-C9-C11", "value_degrees": 110.0}
{"angle": "C9-C11-C12", "value_degrees": 111.3}

CC(C)[C@H]1CCCC[C@@H](C)[C@H]1C(F)F

{"bond": "C1-C2", "length_angstrom": 1.527}
{"bond": "C2-C3", "length_angstrom": 1.529}
{"bond": "C2-C4", "length_angstrom": 1.547}
{"bond": "C4-C5", "length_angstrom": 1.533}
{"bond": "C5-C6", "length_angstrom": 1.531}
{"bond": "C6-C7", "length_angstrom": 1.527}
{"bond": "C7-C8", "length_angstrom": 1.537}
{"bond": "C8-C9", "length_angstrom": 1.532}
{"bond": "C9-C10", "length_angstrom": 1.527}
{"bond": "C9-C11", "length_angstrom": 1.548}
{"bond": "C11-C12", "length_angstrom": 1.512}
{"bond": "C12-F13", "length_angstrom": 1.366}
{"bond": "C12-F14", "length_angstrom": 1.364}
{"bond": "C11-C4", "length_angstrom": 1.546}

{"angle": "C1-C2-C3", "value_degrees": 108.1}
{"angle": "C1-C2-C4", "value_degrees": 112.7}
{"angle": "C3-C2-C4", "value_degrees": 110.8}
{"angle": "C2-C4-C5", "value_degrees": 110.9}
{"angle": "C2-C4-C11", "value_degrees": 115.1}
{"angle": "C5-C4-C11", "value_degrees": 113.3}
{"angle": "C4-C5-C6", "value_degrees": 117.2}
{"angle": "C5-C6-C7", "value_degrees": 114.9}
{"angle": "C6-C7-C8", "value_degrees": 116.0}
{"angle": "C7-C8-C9", "value_degrees": 117.2}
{"angle": "C8-C9-C10", "value_degrees": 109.2}
{"angle": "C8-C9-C11", "value_degrees": 116.0}
{"angle": "C10-C9-C11", "value_degrees": 111.9}
{"angle": "C9-C11-C12", "value_degrees": 112.1}

C=CC/C=C/c1cccc(C(F)F)c1

{"bond": "C1=C2", "length_angstrom": 1.332}
{"bond": "C2-C3", "length_angstrom": 1.502}
{"bond": "C3-C4", "length_angstrom": 1.500}
{"bond": "C4=C5", "length_angstrom": 1.337}
{"bond": "C5-C6", "length_angstrom": 1.468}
{"bond": "C6:C7", "length_angstrom": 1.396}
{"bond": "C7:C8", "length_angstrom": 1.390}
{"bond": "C8:C9", "length_angstrom": 1.387}
{"bond": "C9:C10", "length_angstrom": 1.394}
{"bond": "C10-C11", "length_angstrom": 1.501}
{"bond": "C11-F12", "length_angstrom": 1.358}
{"bond": "C11-F13", "length_angstrom": 1.360}
{"bond": "C10:C14", "length_angstrom": 1.387}
{"bond": "C14:C6", "length_angstrom": 1.399}

{"angle": "C1-C2-C3", "value_degrees": 124.3}
{"angle": "C2-C3-C4", "value_degrees": 111.3}
{"angle": "C3-C4-C5", "value_degrees": 124.0}
{"angle": "C4-C5-C6", "value_degrees": 126.1}
{"angle": "C5-C6-C7", "value_degrees": 119.2}
{"angle": "C5-C6-C14", "value_degrees": 122.5}
{"angle": "C7-C6-C14", "value_degrees": 118.3}
{"angle": "C6-C7-C8", "value_degrees": 121.0}
{"angle": "C7-C8-C9", "value_degrees": 120.2}
{"angle": "C8-C9-C10", "value_degrees": 119.3}
{"angle": "C9-C10-C11", "value_degrees": 119.3}
{"angle": "C9-C10-C14", "value_degrees": 120.5}
{"angle": "C11-C10-C14", "value_degrees": 120.1}
{"angle": "C10-C11-F12", "value_degrees": 110.9}